**Calculated reaction enthalpies from bond strengths (isolated molecules, 298.15 K, bond dissociation enthalpies in kJ/mol, machine-learned potential, ±1.9 kJ/mol)**

NC(=O)CC1CC1 + hydrogen chloride (Cl) → NC(=O)CCl + cyclopropane (C1CC1): ΔH 36 kJ/mol
  broken: C-C in NC(=O)CC1CC1 396, Cl-H in hydrogen chloride (Cl) 431
  formed: C-Cl in NC(=O)CCl 336, C-H in cyclopropane (C1CC1) 455